# Geometry (computed, gas phase, Å, at the energy minimum)

31
C13H17N
C -0.8443 -0.6983 -0.3179
C 1.3395 -1.3712 0.7913
C -1.3972 -2.0160 -0.7980
H -2.0295 -1.9414 -1.6774
H 0.1635 -0.2680 4.2199
C -0.3689 -0.4348 2.1448
C 0.3206 1.4464 -1.1389
H -1.5911 2.4748 -1.5115
C 2.1188 -1.4710 1.9359
H -0.5735 -3.3453 0.6235
C 0.0552 -0.8365 0.8831
H -0.2322 2.7773 1.2178
H 1.4412 3.0374 -2.1015
H 0.3991 2.1252 -3.1944
C -0.1563 0.0318 -1.4794
H 3.1187 -1.8820 1.8785
H 0.6930 -0.5595 -1.8304
H -0.8594 0.0873 -2.3165
C -1.1910 -3.2142 -0.2542
C 0.4844 -0.5778 3.2334
H 1.7336 -1.7134 -0.1558
C -0.9709 2.9123 0.4379
H -1.6962 -0.0825 -0.0117
H 1.9058 1.4113 -2.6174
H 1.0072 1.3882 -0.2899
H -1.3536 -0.0081 2.2814
H -1.6456 -4.0968 -0.6801
H -1.8194 3.5441 0.6582
N 1.7159 -1.0842 3.1504
C 1.0639 2.0427 -2.3327
C -0.8313 2.3223 -0.7485

Structure: C=C[C@H](C)C[C@@H](C=C)c1ccncc1